## Calculated interaction energies (isolated molecules, molecules kept rigid in the shapes that they have in contact, zero with the same shapes far apart, from a machine-learned potential, ±0.1 kcal/mol)

### CS(C)(=O)=O and ClCl, O···Cl

distance (Å)  energy (kcal/mol)
2.34          -1.6
2.54          -3.9
2.74          -4.4
2.94          -4.1
3.14          -3.6
3.44          -2.6
3.74          -1.9
4.24          -1.0
4.74          -0.6
5.74          -0.2
6.74          -0.1
8.74          0.0

### C/C(O)=C/N and CCO, H···O

distance (Å)  energy (kcal/mol)
1.41          -5.2
1.61          -11.2
1.81          -12.6
2.01          -11.8
2.21          -10.3
2.51          -7.8
2.81          -5.6
3.31          -3.1
3.81          -1.7
4.81          -0.5
5.81          -0.2
7.81          0.0

### [SiH3]C1CCC1 and OC=O, Si···O

distance (Å)  energy (kcal/mol)
3.00          -1.9
3.20          -3.2
3.40          -3.5
3.60          -3.3
3.80          -2.9
4.10          -2.3
4.40          -1.7
4.90          -1.1
5.40          -0.7
6.40          -0.3
7.40          -0.1
9.40          0.0

### ClCC(Br)CCl and COC=O, Br···C

distance (Å)  energy (kcal/mol)
3.33          -2.5
3.53          -4.4
3.73          -4.9
3.93          -4.7
4.13          -4.2
4.43          -3.3
4.73          -2.6
5.23          -1.7
5.73          -1.1
6.73          -0.5
7.73          -0.3
9.73          -0.1